## Calculated isomers (isolated molecules, 298.15 K)

### C16H22N2O2S (±1.3 kJ/mol)

isomer: ΔH relative to the lowest isomer listed (kJ/mol)
- CC(=O)N[C@H]1CCc2ccnc(O[C@@H]3CCCSC3)c2C1: 0.0
- CC(=O)N[C@H]1CCc2ccnc(O[C@H]3CCCSC3)c2C1: 1.4

### C8H15N3O4S (±1.1 kJ/mol)

- CC(=O)N[C@]1(S(N)(=O)=O)C[C@@H]2NCC[C@@H]2O1: 0.0
- CC(=O)N[C@]1(S(N)(=O)=O)C[C@H]2NCC[C@H]2O1: 4.0
- CC(=O)N[C@]1(S(N)(=O)=O)C[C@@H]2NCC[C@H]2O1: 63.8
- CC(=O)N[C@]1(S(N)(=O)=O)C[C@H]2NCC[C@@H]2O1: 71.9

### C10H10FNO (±2 kJ/mol)

- C=CNC(=O)c1cccc(F)c1C: 0.0
- C#C[C@H](CF)Oc1cccc(N)c1: 211.1

### C11H12F3OP (±3 kJ/mol)

- CP(C)c1cccc(C(=O)CC(F)(F)F)c1: 0.0
- CC(=O)CC[P@H]c1ccc(C(F)(F)F)cc1: 22.7